## Vibrations (calculated, isolated molecules, harmonic)

### CC(C)(C)[C@]12CCNCC[C@@H]1[C@H](NN)C2, C12H25N3

Vibrational wavenumbers, cm⁻¹: 65, 79, 109, 140, 173, 178, 195, 210, 254, 266, 287, 299, 309, 319, 333, 354, 380, 386, 406, 410, 432, 460, 481, 518, 554, 574, 627, 738, 762, 785, 815, 836, 849, 876, 906, 914, 931, 942, 952, 954, 960, 983, 1000, 1016, 1037, 1055, 1068, 1095, 1119, 1139, 1144, 1162, 1174, 1191, 1226, 1232, 1243, 1246, 1251, 1267, 1272, 1285, 1294, 1316, 1327, 1342, 1368, 1378, 1385, 1398, 1404, 1418, 1422, 1433, 1442, 1471, 1476, 1483, 1486, 1487, 1493, 1496, 1497, 1503, 1512, 1515, 1524, 1529, 1682, 2927, 2997, 3016, 3024, 3025, 3035, 3036, 3042, 3054, 3063, 3068, 3075, 3078, 3089, 3104, 3108, 3117, 3119, 3125, 3139, 3151, 3404, 3519, 3549, 3559
Zero-point energy: 232.6 kcal/mol
Entropy at 298.15 K (vibrations below 60 cm^-1 counted as 60): 504.4 J/(mol K)
Rotational constants (GHz): 0.781, 0.533, 0.421

### CC(C)(C)[C@]12CCNCC[C@@H]1[C@@H](NN)C2, C12H25N3

Vibrational wavenumbers, cm⁻¹: 93, 98, 118, 138, 165, 199, 210, 241, 248, 255, 283, 292, 304, 316, 343, 364, 371, 392, 404, 420, 428, 450, 513, 532, 559, 604, 617, 673, 740, 775, 793, 805, 842, 868, 912, 914, 938, 946, 950, 958, 973, 991, 1003, 1034, 1036, 1062, 1068, 1072, 1078, 1132, 1140, 1157, 1186, 1191, 1212, 1226, 1235, 1247, 1254, 1260, 1267, 1278, 1298, 1310, 1323, 1332, 1359, 1373, 1380, 1401, 1404, 1406, 1422, 1433, 1448, 1476, 1480, 1483, 1487, 1492, 1494, 1496, 1505, 1510, 1511, 1516, 1520, 1527, 1672, 2934, 2972, 3030, 3031, 3032, 3033, 3035, 3039, 3060, 3061, 3070, 3096, 3099, 3100, 3104, 3112, 3118, 3120, 3123, 3127, 3154, 3465, 3492, 3561, 3584
Zero-point energy: 232.7 kcal/mol
Entropy at 298.15 K (vibrations below 60 cm^-1 counted as 60): 497.8 J/(mol K)
Rotational constants (GHz): 0.719, 0.571, 0.435

### CC(=O)c1cncc(F)c1, C7H6FNO

Vibrational wavenumbers, cm⁻¹: 52, 147, 168, 186, 239, 332, 405, 427, 480, 507, 543, 598, 632, 702, 712, 911, 913, 951, 966, 996, 1042, 1049, 1085, 1183, 1231, 1264, 1317, 1335, 1397, 1462, 1479, 1488, 1496, 1623, 1647, 1751, 3050, 3121, 3170, 3192, 3195, 3222
Zero-point energy: 73.9 kcal/mol
Entropy at 298.15 K (vibrations below 60 cm^-1 counted as 60): 382.8 J/(mol K)
Rotational constants (GHz): 2.692, 0.935, 0.697

### CN(C)CC(=O)NO, C4H10N2O2

Vibrational wavenumbers, cm⁻¹: 73, 90, 137, 228, 259, 267, 305, 363, 393, 400, 461, 495, 504, 651, 708, 882, 975, 1008, 1070, 1072, 1101, 1125, 1181, 1207, 1253, 1304, 1310, 1378, 1447, 1451, 1470, 1490, 1494, 1508, 1509, 1520, 1575, 1728, 2962, 2966, 2992, 3082, 3086, 3087, 3128, 3132, 3585, 3634
Zero-point energy: 95.8 kcal/mol
Entropy at 298.15 K (vibrations below 60 cm^-1 counted as 60): 387.7 J/(mol K)
Rotational constants (GHz): 3.857, 1.183, 1.091

### N[C@H](C(=O)OCBr)[N+](=O)[O-], C3H5BrN2O4

Vibrational wavenumbers, cm⁻¹: 30, 44, 50, 78, 156, 218, 298, 312, 332, 361, 439, 483, 550, 659, 697, 736, 793, 842, 886, 894, 980, 1041, 1145, 1210, 1284, 1293, 1324, 1345, 1396, 1456, 1485, 1627, 1664, 1828, 3134, 3136, 3227, 3534, 3632
Zero-point energy: 63.8 kcal/mol
Entropy at 298.15 K (vibrations below 60 cm^-1 counted as 60): 436.2 J/(mol K)
Rotational constants (GHz): 2.744, 0.385, 0.360

### O=C(Nc1cccnc1)[C@H]1CS[C@H]2CCC[C@@H]21, C13H16N2OS

Vibrational wavenumbers, cm⁻¹: 9, 31, 54, 61, 101, 125, 138, 154, 220, 253, 258, 310, 344, 377, 413, 449, 473, 515, 519, 541, 586, 621, 648, 701, 721, 756, 760, 789, 821, 823, 855, 887, 898, 904, 919, 965, 977, 990, 995, 1008, 1008, 1034, 1039, 1065, 1082, 1127, 1136, 1138, 1154, 1166, 1181, 1213, 1214, 1249, 1257, 1263, 1273, 1275, 1299, 1315, 1321, 1328, 1343, 1359, 1364, 1385, 1412, 1444, 1492, 1497, 1503, 1519, 1520, 1562, 1631, 1639, 1752, 3011, 3021, 3034, 3043, 3062, 3072, 3079, 3100, 3113, 3128, 3135, 3139, 3184, 3207, 3256, 3631
Zero-point energy: 172.6 kcal/mol
Entropy at 298.15 K (vibrations below 60 cm^-1 counted as 60): 519.7 J/(mol K)
Rotational constants (GHz): 1.030, 0.194, 0.178